**Tautomeric equilibria (computed, gas phase, 298.15 K, machine-learned potential, ±4 kJ/mol)**

| tautomer A | tautomer B | ΔH (A to B) (kJ/mol) | ΔG (A to B) (kJ/mol) |
| --- | --- | --- | --- |
| Nc1nnn(CC(O)C(=O)O)c1C(=O)O | N=C1N=NN(C=C(O)C(O)O)C1C(=O)O | 204 | 203 |
| Nc1nnn(CC(O)C(=O)O)c1C(=O)O | Nc1nnn(C=C(O)C(O)O)c1C(=O)O | 86 | 83 |
| Nc1nnncc1C=Nc1ncnc(COC2CCOCC2)n1 | N=C1N=NN=CC1=CNc1ncnc(COC2CCOCC2)n1 | 43 | 43 |
| Nc1nnncc1C=Nc1ncnc(COC2CCOCC2)n1 | N=C1N=NN=CC1=CN=c1nc(COC2CCOCC2)nc[nH]1 | 133 | 130 |
| Nc1nnncc1C=Nc1ncnc(COC2CCOCC2)n1 | N=c1nn[nH]cc1C=Nc1ncnc(COC2CCOCC2)n1 | 73 | 72 |
| Nc1nnncc1C=Nc1ncnc(COC2CCOCC2)n1 | N=c1[nH]nncc1C=Nc1ncnc(COC2CCOCC2)n1 | 42 | 42 |